# Conformers of NC(=O)c1nc(C2CC2)cs1 (computed, gas phase, atoms numbered as in the SMILES, hydrogens last, machine-learned potential, ±0.1 kcal/mol)

| conformer | shape | energy above the lowest (kcal/mol) |
| --- | --- | --- |
| 1 | H12-N1-C2-O3 180°; N1-C2-C4-N5 0°; N5-C6-C7-C8 -94° | 0.00 |
| 2 | H12-N1-C2-O3 -179°; N1-C2-C4-N5 0°; N5-C6-C7-C8 -146° | 0.07 |
| 3 | H12-N1-C2-O3 178°; N1-C2-C4-N5 -179°; N5-C6-C7-C8 -145° | 8.10 |